## Electron affinities of radicals (calculated, isolated molecules, 298.15 K, ±0.6 kcal/mol)

| radical | anion | electron affinity (kcal/mol) |
| --- | --- | --- |
| [CH2]C(=O)OC1CCC(Cc2ccccc2)C1 | [CH2-]C(=O)OC1CCC(Cc2ccccc2)C1 | 44.2 |
| [CH2]C(=O)OC1CCC(F)C1 | [CH2-]C(=O)OC1CCC(F)C1 | 44.3 |
| CC(=O)OC1CC[C](S(C)(=O)=O)C1 | CC(=O)OC1CC[C-](S(C)(=O)=O)C1 | 44.4 |
| [CH2]C(=O)OC1CCC(S(C)(=O)=O)C1 | [CH2-]C(=O)OC1CCC(S(C)(=O)=O)C1 | 50.3 |
| [CH2]S(=O)(=O)C1CCC(OC(C)=O)C1 | [CH2-]S(=O)(=O)C1CCC(OC(C)=O)C1 | 55.9 |